Conformers, calculated (isolated molecules, atoms numbered as in the SMILES, hydrogens last, ±0.004 eV):

**C[Si](C)(C)c1ccnc(N)n1**

{"conformer": "1", "shape": "C1-Si2-C5-C6 0°; N8-C9-N10-H23 18°", "delta_e_ev": 0.000}
{"conformer": "2", "shape": "C1-Si2-C5-C6 179°; N8-C9-N10-H23 -164°", "delta_e_ev": 0.040}

**Cc1ccc(-c2ccnc(-c3cccs3)n2)cc1**

{"conformer": "1", "shape": "C4-C5-C6-C7 -19°; N9-C10-C11-C12 -2°", "delta_e_ev": 0.000}
{"conformer": "2", "shape": "C4-C5-C6-C7 160°; N9-C10-C11-C12 -2°", "delta_e_ev": 0.000}
{"conformer": "3", "shape": "C4-C5-C6-C7 23°; N9-C10-C11-C12 -179°", "delta_e_ev": 0.010}
{"conformer": "4", "shape": "C4-C5-C6-C7 -23°; N9-C10-C11-C12 179°", "delta_e_ev": 0.010}

**Cc1ccc(-c2ccnc(CO)n2)cc1**

{"conformer": "1", "shape": "C4-C5-C6-C7 160°; N9-C10-C11-O12 -2°; C10-C11-O12-H25 2°; hydrogen bond O12-H···N9 2.01 Å", "delta_e_ev": 0.000}
{"conformer": "2", "shape": "C4-C5-C6-C7 -155°; N9-C10-C11-O12 -179°; C10-C11-O12-H25 2°; hydrogen bond O12-H···N13 2.01 Å", "delta_e_ev": 0.007}
{"conformer": "3", "shape": "C4-C5-C6-C7 -159°; N9-C10-C11-O12 98°; C10-C11-O12-H25 180°", "delta_e_ev": 0.233}

**Cc1ccc(-c2nccc(C(=O)O)n2)cc1**

{"conformer": "1", "shape": "C4-C5-C6-N7 180°; C9-C10-C11-O12 0°; C10-C11-O13-H24 0°; hydrogen bond O13-H···N14 1.99 Å", "delta_e_ev": 0.000}
{"conformer": "2", "shape": "C4-C5-C6-N7 -180°; C9-C10-C11-O12 0°; C10-C11-O13-H24 0°; hydrogen bond O13-H···N14 1.99 Å", "delta_e_ev": 0.000}
{"conformer": "3", "shape": "C4-C5-C6-N7 180°; C9-C10-C11-O12 -1°; C10-C11-O13-H24 180°", "delta_e_ev": 0.125}
{"conformer": "4", "shape": "C4-C5-C6-N7 0°; C9-C10-C11-O12 -179°; C10-C11-O13-H24 180°", "delta_e_ev": 0.173}

**Cc1ccc(-c2nccc([S@@](C)=O)n2)cc1**

{"conformer": "1", "shape": "C4-C5-C6-N7 2°; C9-C10-S11-C12 -118°", "delta_e_ev": 0.000}
{"conformer": "2", "shape": "C4-C5-C6-N7 6°; C9-C10-S11-C12 -117°", "delta_e_ev": 0.000}

**Cc1nccc(B(O)O)n1**

{"conformer": "1", "shape": "C5-C6-B7-O8 0°; C6-B7-O8-H16 180°; C6-B7-O9-H17 0°; hydrogen bond O9-H···N10 2.24 Å", "delta_e_ev": 0.000}
{"conformer": "2", "shape": "C5-C6-B7-O8 -29°; C6-B7-O8-H16 -5°; C6-B7-O9-H17 179°", "delta_e_ev": 0.317}